Heats of reaction (computed, gas phase, 298.15 K, from a machine-learned potential, ±0.02 eV)

reaction	type	ΔH (eV)
C#C (acetylene) + CCC(=O)OCN → C#CCC(=O)OCN + C (methane)	reverse of the exchange of groups with methane	-0.153
C#CC (propyne) + CC(=O)OCN → C#CCC(=O)OCN + C (methane)	reverse of the exchange of groups with methane	0.061